Computed reaction energies (gas phase, 298.15 K, ±3 kJ/mol)

reaction	type	ΔH (kJ/mol)
CC(=O)c1ncc(C(C)C)cn1 + methylamine, CN -> CN=C(C)c1ncc(C(C)C)cn1 + water, O	imine formation with methylamine	-7.4
CC(=O)c1ncc(C(C)C)cn1 + methanol, CO -> COC(C)(O)c1ncc(C(C)C)cn1	addition of methanol to the carbonyl group	-50.9
CC(=O)c1ncc(C(C)C)cn1 + water, O -> CC(C)c1cnc(C(C)(O)O)nc1	hydration of the carbonyl group	-34.1
CC(=O)c1ncc(C(C)C)cn1 + methane, C -> ethane, CC + CC(C)c1cnc(C=O)nc1	exchange of groups with methane	39.4
CC(=O)c1ncc(CO)cn1 -> CC(=O)c1ncc(C=O)cn1 + hydrogen, [H][H]	loss of hydrogen from the alcohol	68.4
CC(=O)c1ncc(CO)cn1 + methylamine, CN -> CN=C(C)c1ncc(CO)cn1 + water, O	imine formation with methylamine	-7.9
CC(=O)c1ncc(CO)cn1 + water, O -> CC(O)(O)c1ncc(CO)cn1	hydration of the carbonyl group	-35.1
CC(=O)c1ncc(CO)cn1 + chlorine, ClCl -> CC(=O)c1ncc(C(O)Cl)cn1 + hydrogen chloride, Cl	chlorination of a saturated carbon	-134.2
CC(=O)c1ncc(Cc2ccccc2)cn1 + methanol, CO -> COC(C)(O)c1ncc(Cc2ccccc2)cn1	addition of methanol to the carbonyl group	-51.0
CC(=O)c1ncc(Cc2ccccc2)cn1 + chlorine, ClCl -> CC(=O)c1ncc(C(Cl)c2ccccc2)cn1 + hydrogen chloride, Cl	chlorination of a saturated carbon	-112.1
CC(=O)c1ncc(Cc2ccccc2)cn1 + hydrogen, [H][H] -> CC(O)c1ncc(Cc2ccccc2)cn1	hydrogenation of the C=O bond	-81.6
CC(=O)c1ncc(Cc2ccccc2)cn1 + methylamine, CN -> CN=C(C)c1ncc(Cc2ccccc2)cn1 + water, O	imine formation with methylamine	-4.7
CC(=O)c1ncc(Cl)cn1 + hydrogen cyanide, C#N -> CC(O)(C#N)c1ncc(Cl)cn1	addition of hydrogen cyanide to the carbonyl group	-56.8
CC(=O)c1ncc(Cl)cn1 + hydrogen, [H][H] -> CC(O)c1ncc(Cl)cn1	hydrogenation of the C=O bond	-81.6
CC(=O)c1ncc(Cl)cn1 + hydroxylamine, NO -> CC(=NO)c1ncc(Cl)cn1 + water, O	oxime formation	-52.8
CC(=O)c1ncc(Cl)cn1 + methane, C -> acetaldehyde, CC=O + Cc1ncc(Cl)cn1	exchange of groups with methane	14.5
CC(=O)c1ncc(N(C)C)cn1 + hydrogen, [H][H] -> CC(O)c1ncc(N(C)C)cn1	hydrogenation of the C=O bond	-75.5
CC(=O)c1ncc(N(C)C)cn1 + methylamine, CN -> CN=C(C)c1ncc(N(C)C)cn1 + water, O	imine formation with methylamine	-3.9
CC(=O)c1ncc(N(C)C)cn1 + chlorine, ClCl -> CC(=O)c1ncc(N(C)CCl)cn1 + hydrogen chloride, Cl	chlorination of a saturated carbon	-132.7
CC(=O)c1ncc(N(C)C)cn1 + chlorine, ClCl -> CC(=O)c1ncc(N(C)C)c(Cl)n1 + hydrogen chloride, Cl	chlorination of the aromatic ring	-118.5
CC(=O)c1ncc(S(C)(=O)=O)cn1 + methanol, CO -> COC(C)(O)c1ncc(S(C)(=O)=O)cn1	addition of methanol to the carbonyl group	-53.0
CC(=O)c1ncc(S(C)(=O)=O)cn1 + methylamine, CN -> CN=C(C)c1ncc(S(C)(=O)=O)cn1 + water, O	imine formation with methylamine	-10.8
CC(=O)c1ncc(S(C)(=O)=O)cn1 + chlorine, ClCl -> CS(=O)(=O)c1cnc(C(=O)CCl)nc1 + hydrogen chloride, Cl	chlorination of a saturated carbon	-100.9
CC(=O)c1ncc(S(C)(=O)=O)cn1 + chlorine, ClCl -> CC(=O)c1ncc(S(C)(=O)=O)c(Cl)n1 + hydrogen chloride, Cl	chlorination of the aromatic ring	-116.9
CC(=O)c1ncc(S)cn1 + methanol, CO -> COC(C)(O)c1ncc(S)cn1	addition of methanol to the carbonyl group	-49.2
CC(=O)c1ncc(S)cn1 + hydrogen cyanide, C#N -> CC(O)(C#N)c1ncc(S)cn1	addition of hydrogen cyanide to the carbonyl group	-56.8
CC(=O)c1ncc(S)cn1 + methylamine, CN -> CN=C(C)c1ncc(S)cn1 + water, O	imine formation with methylamine	-5.3
CC(=O)c1ncc(S)cn1 + methane, C -> acetaldehyde, CC=O + Cc1ncc(S)cn1	exchange of groups with methane	17.9
CC(C)(C)c1cnc(-c2ccccc2)nc1 + chlorine, ClCl -> CC(C)(C)c1cnc(-c2cccc(Cl)c2)nc1 + hydrogen chloride, Cl	chlorination of the aromatic ring	-123.9
CC(C)(C)c1cnc(-c2ccccc2)nc1 + nitric acid, O[N+](=O)[O-] -> CC(C)(C)c1cnc(-c2cccc([N+](=O)[O-])c2)nc1 + water, O	nitration of the aromatic ring with nitric acid	-129.2
CC(C)(C)c1cnc(-c2ccccc2)nc1 + nitric acid, O[N+](=O)[O-] -> CC(C)(C)c1cnc(-c2ccccc2)nc1[N+](=O)[O-] + water, O	nitration of the aromatic ring with nitric acid	-100.9
CC(C)(C)c1cnc(-c2ccccc2)nc1 + methane, C -> ethane, CC + CC(C)c1cnc(-c2ccccc2)nc1	exchange of groups with methane	16.9
CC(C)(C)c1cnc(Br)nc1 + methane, C -> isobutane, CC(C)C + Cc1cnc(Br)nc1	exchange of groups with methane	14.2
CC(C)(C)c1cnc(Br)nc1 + chlorine, ClCl -> CC(C)(C)c1cnc(Br)nc1Cl + hydrogen chloride, Cl	chlorination of the aromatic ring	-115.0
CC(C)(C)c1cnc(Br)nc1 + hydrogen chloride, Cl -> CC(C)(C)c1cnc(Cl)nc1 + hydrogen bromide, Br	exchange of bromine for chlorine	0.7
CC(C)(C)c1cnc(Br)nc1 + nitric acid, O[N+](=O)[O-] -> CC(C)(C)c1cnc(Br)nc1[N+](=O)[O-] + water, O	nitration of the aromatic ring with nitric acid	-92.3
CC(C)(C)c1cnc(C#N)nc1 + methane, C -> isobutane, CC(C)C + Cc1cnc(C#N)nc1	exchange of groups with methane	14.3
CC(C)(C)c1cnc(C#N)nc1 + chlorine, ClCl -> CC(C)(C)c1cnc(C#N)nc1Cl + hydrogen chloride, Cl	chlorination of the aromatic ring	-112.5
CC(C)(C)c1cnc(C#N)nc1 + chlorine, ClCl -> CC(C)(CCl)c1cnc(C#N)nc1 + hydrogen chloride, Cl	chlorination of a saturated carbon	-115.5
CC(C)(C)c1cnc(C#N)nc1 + water, O -> CC(C)(C)c1cnc(C(N)=O)nc1	addition of water to the C≡N bond	-90.3
CC(C)(C)c1cnc(C(N)=O)nc1 + methane, C -> ethane, CC + CC(C)c1cnc(C(N)=O)nc1	exchange of groups with methane	16.9
CC(C)(C)c1cnc(C(N)=O)nc1 + nitric acid, O[N+](=O)[O-] -> CC(C)(C)c1cnc(C(N)=O)nc1[N+](=O)[O-] + water, O	nitration of the aromatic ring with nitric acid	-94.5
CC(C)(C)c1cnc(C(N)=O)nc1 + methane, C -> isobutane, CC(C)C + Cc1cnc(C(N)=O)nc1	exchange of groups with methane	14.0
CC(C)(C)c1cnc(C(N)=O)nc1 + water, O -> CC(C)(C)c1cnc(C(=O)O)nc1 + ammonia, N	hydrolysis of the C(=O)-N bond	14.6
CC(C)(C)c1cnc(CO)nc1 + chlorine, ClCl -> CC(C)(C)c1cnc(CO)nc1Cl + hydrogen chloride, Cl	chlorination of the aromatic ring	-117.0
CC(C)(C)c1cnc(CO)nc1 -> CC(C)(C)c1cnc(C=O)nc1 + hydrogen, [H][H]	loss of hydrogen from the alcohol	93.6
CC(C)(C)c1cnc(CO)nc1 + methane, C -> ethane, CC + CC(C)c1cnc(CO)nc1	exchange of groups with methane	17.3
CC(C)(C)c1cnc(CO)nc1 + chlorine, ClCl -> CC(C)(CCl)c1cnc(CO)nc1 + hydrogen chloride, Cl	chlorination of a saturated carbon	-116.7